**Reaction enthalpies from bond strengths, computed (gas phase, 298.15 K, bond dissociation enthalpies in kJ/mol, ±1.8 kJ/mol)**

N#CCC1CN1 + chloromethane, CCl → CC1NC1CC#N + hydrogen chloride, Cl; broken C-H in N#CCC1CN1 440.3, C-Cl in chloromethane, CCl 349.7; formed C-C in CC1NC1CC#N 404.3, H-Cl in hydrogen chloride, Cl 431.1; ΔH 790.0 - 835.4 = -45.4 kJ/mol

C#CCO[SiH3] + chlorine, ClCl → chloroacetylene, C#CCl + [SiH3]OCCl; broken C-C in C#CCO[SiH3] 500.1, Cl-Cl in chlorine, ClCl 242.0; formed C-Cl in chloroacetylene, C#CCl 458.6, C-Cl in [SiH3]OCCl 347.1; ΔH 742.1 - 805.7 = -63.6 kJ/mol

NCOCO + methane, C → CCOCN + water, O; broken C-O in NCOCO 406.6, C-H in methane, C 438.0; formed C-C in CCOCN 363.2, O-H in water, O 496.4; ΔH 844.6 - 859.6 = -15.0 kJ/mol